Conformers (calculated, isolated molecules, atoms numbered as in the SMILES, hydrogens last, from a machine-learned potential, ±0.4 kJ/mol):

**CC[C@@H]1CN[C@@H]2[C@H]1CCC[C@H]2C(=O)Nc1cnncc1F**

| conformer | shape | ΔE (kJ/mol) |
| --- | --- | --- |
| 1 | C1-C2-C3-C4 64°; C10-C11-C12-O13 -9°; C11-C12-N14-C15 178°; C12-N14-C15-C16 -6°; N5 on C6 equatorial; C3 on C7 axial; C12 on C11 equatorial; hydrogen bond N14-H···N5 1.88 Å | 0.0 |
| 2 | C1-C2-C3-C4 67°; C10-C11-C12-O13 -9°; C11-C12-N14-C15 178°; C12-N14-C15-C16 -7°; N5 on C6 equatorial; C3 on C7 axial; C12 on C11 equatorial; hydrogen bond N14-H···N5 1.88 Å | 0.2 |
| 3 | C1-C2-C3-C4 -67°; C10-C11-C12-O13 2°; C11-C12-N14-C15 -175°; C12-N14-C15-C16 129°; N5 on C6 equatorial; C3 on C7 axial; C12 on C11 equatorial; hydrogen bond N14-H···N5 1.92 Å | 8.2 |
| 4 | C1-C2-C3-C4 53°; C10-C11-C12-O13 -13°; C11-C12-N14-C15 178°; C12-N14-C15-C16 -9°; hydrogen bond N14-H···N5 1.83 Å | 16.3 |
| 5 | C1-C2-C3-C4 -66°; C10-C11-C12-O13 -25°; C11-C12-N14-C15 179°; C12-N14-C15-C16 0°; hydrogen bond N14-H···N5 2.01 Å | 18.6 |

**CC[C@@H]1CN[C@H]2[C@@H](NC)N[C@@H](C(N)=O)[C@@H]12**

| conformer | shape | ΔE (kJ/mol) |
| --- | --- | --- |
| 1 | C1-C2-C3-C4 -63°; C6-C7-N8-C9 -64°; N10-C11-C12-N13 7°; C11-C12-N13-H33 174° | 0.0 |
| 2 | C1-C2-C3-C4 -65°; C6-C7-N8-C9 -76°; N10-C11-C12-N13 13°; C11-C12-N13-H33 174° | 4.1 |
| 3 | C1-C2-C3-C4 -63°; C6-C7-N8-C9 -68°; N10-C11-C12-N13 -12°; C11-C12-N13-H33 -170° | 4.2 |
| 4 | C1-C2-C3-C4 -64°; C6-C7-N8-C9 -172°; N10-C11-C12-N13 11°; C11-C12-N13-H33 10° | 4.6 |
| 5 | C1-C2-C3-C4 -64°; C6-C7-N8-C9 -173°; N10-C11-C12-N13 16°; C11-C12-N13-H33 -2°; hydrogen bond N5-H···N8 2.22 Å | 6.6 |

**CC[C@@H]1CN[C@H]2[C@@H](NC)N[C@@H](C(N)=O)[C@H]12**

| conformer | shape | ΔE (kJ/mol) |
| --- | --- | --- |
| 1 | C1-C2-C3-C4 -67°; C6-C7-N8-C9 -92°; N10-C11-C12-N13 12°; C11-C12-N13-H33 174° | 0.0 |
| 2 | C1-C2-C3-C4 -66°; C6-C7-N8-C9 168°; N10-C11-C12-N13 12°; C11-C12-N13-H33 177° | 3.0 |
| 3 | C1-C2-C3-C4 -162°; C6-C7-N8-C9 -177°; N10-C11-C12-N13 17°; C11-C12-N13-H33 -176° | 4.8 |
| 4 | C1-C2-C3-C4 -66°; C6-C7-N8-C9 -82°; N10-C11-C12-N13 11°; C11-C12-N13-H33 1° | 6.2 |
| 5 | C1-C2-C3-C4 -68°; C6-C7-N8-C9 -77°; N10-C11-C12-N13 16°; C11-C12-N13-H33 -5° | 11.0 |